**Computed reaction enthalpies from bond strengths (isolated molecules, 298.15 K, bond dissociation enthalpies in kJ/mol, from a machine-learned potential, ±3 kJ/mol)**

C=CCC(=NO)c1ccc(C#N)cc1 + ClCl -> C=CCC(=NO)c1ccc(C#N)cc1Cl + Cl: ΔH -108 kJ/mol
  broken: C-H in C=CCC(=NO)c1ccc(C#N)cc1 473, Cl-Cl in ClCl 242
  formed: C-Cl in C=CCC(=NO)c1ccc(C#N)cc1Cl 392, H-Cl in Cl 431